Computed bond dissociation enthalpies (isolated molecules, 298.15 K, some bonds left out, ±0.5 kcal/mol):

**COC(O)=CC(=O)COC(C)=O**

bond,radicals formed,bond dissociation enthalpy (kcal/mol)
C-O,CO[C]=CC(=O)COC(C)=O + hydroxyl radical ([OH]),126.5
C-H,COC(O)=[C]C(=O)COC(C)=O + hydrogen atom ([H]),118.8
C-C,[CH]=C(O)OC + CC(=O)OC[C]=O,116.8
C-H,[CH2]OC(O)=CC(=O)COC(C)=O + hydrogen atom ([H]),99.1
C-H,[CH2]C(=O)OCC(=O)C=C(O)OC + hydrogen atom ([H]),98.8
C-C,COC(O)=CC(=O)CO[C]=O + methyl radical ([CH3]),94.1
C-C,COC(O)=C[C]=O + [CH2]OC(C)=O,87.9
O-H,COC([O])=CC(=O)COC(C)=O + hydrogen atom ([H]),87.9
C-O,methyl radical ([CH3]) + CC(=O)OCC(=O)C=C([O])O,64.5

**CNc1nc(F)c(F)s1**

bond,radicals formed,bond dissociation enthalpy (kcal/mol)
C-F,CNc1n[c]c(F)s1 + fluorine atom ([F]),125.8
C-F,CNc1nc(F)[c]s1 + fluorine atom ([F]),117.7
C-N,C[NH] + Fc1n[c]sc1F,103.5
C-H,[CH2]Nc1nc(F)c(F)s1 + hydrogen atom ([H]),92.2
C-N,methyl radical ([CH3]) + [NH]c1nc(F)c(F)s1,66.3

**C=CCCC(CC=O)SC**

bond,radicals formed,bond dissociation enthalpy (kcal/mol)
C-H,[CH]=CCCC(CC=O)SC + hydrogen atom ([H]),111.4
C-H,C=[C]CCC(CC=O)SC + hydrogen atom ([H]),107.5
C-C,vinyl radical ([CH]=C) + [CH2]CC(CC=O)SC,100.9
C-H,C=CC[CH]C(CC=O)SC + hydrogen atom ([H]),98.0
C-H,[CH2]SC(CC=O)CCC=C + hydrogen atom ([H]),93.2
C-H,C=CCC[C](CC=O)SC + hydrogen atom ([H]),92.5
C-H,C=CCCC([CH]C=O)SC + hydrogen atom ([H]),89.3
C-H,C=CCCC(C[C]=O)SC + hydrogen atom ([H]),89.0
C-H,C=C[CH]CC(CC=O)SC + hydrogen atom ([H]),85.0
C-C,[CH2]C(CCC=C)SC + formyl radical ([CH]=O),82.3
C-C,[CH2]CC=C + CS[CH]CC=O,82.0
C-C,C=CCC[CH]SC + [CH2]C=O,75.3
C-C,allyl radical ([CH2]C=C) + [CH2]C(CC=O)SC,74.3
C-S,C=CCCC([S])CC=O + methyl radical ([CH3]),73.3
C-S,C=CCC[CH]CC=O + C[S],71.7

**NC(=O)NC(=S)Nc1ccccc1**

bond,radicals formed,bond dissociation enthalpy (kcal/mol)
C-H,NC(=O)NC(=S)Nc1cc[c]cc1 + hydrogen atom ([H]),113.3
C-H,NC(=O)NC(=S)Nc1[c]cccc1 + hydrogen atom ([H]),113.0
C-H,NC(=O)NC(=S)Nc1c[c]ccc1 + hydrogen atom ([H]),112.6
N-H,[NH]C(=O)NC(=S)Nc1ccccc1 + hydrogen atom ([H]),107.4
C-N,amino radical ([NH2]) + O=[C]NC(=S)Nc1ccccc1,100.6
C-N,[NH]C(N)=O + S=[C]Nc1ccccc1,94.7
C-N,[NH]C(=S)NC(N)=O + phenyl radical ([c]1ccccc1),94.2
N-H,NC(=O)NC(=S)[N]c1ccccc1 + hydrogen atom ([H]),92.3
N-H,NC(=O)[N]C(=S)Nc1ccccc1 + hydrogen atom ([H]),91.7
C-N,N[C]=O + [NH]C(=S)Nc1ccccc1,88.2
C-N,NC(=O)N[C]=S + [NH]c1ccccc1,79.3

**C#CC=CNC(C=C)c1ccc(F)cc1**

bond,radicals formed,bond dissociation enthalpy (kcal/mol)
C-C,[C]#C + [CH]=CNC(C=C)c1ccc(F)cc1,142.4
C-F,C#CC=CNC(C=C)c1cc[c]cc1 + fluorine atom ([F]),126.6
C-H,[C]#CC=CNC(C=C)c1ccc(F)cc1 + hydrogen atom ([H]),117.8
C-H,C#CC=CNC(C=C)c1c[c]c(F)cc1 + hydrogen atom ([H]),115.1
C-H,C#CC=CNC(C=C)c1[c]cc(F)cc1 + hydrogen atom ([H]),112.9
C-H,[CH]=CC(NC=CC#C)c1ccc(F)cc1 + hydrogen atom ([H]),111.8
C-H,C#CC=[C]NC(C=C)c1ccc(F)cc1 + hydrogen atom ([H]),109.4
C-H,C#CC=CNC([C]=C)c1ccc(F)cc1 + hydrogen atom ([H]),109.2
C-N,[CH]=CC#C + C=CC([NH])c1ccc(F)cc1,106.3
C-H,C#C[C]=CNC(C=C)c1ccc(F)cc1 + hydrogen atom ([H]),104.2
N-H,C#CC=C[N]C(C=C)c1ccc(F)cc1 + hydrogen atom ([H]),83.9
C-C,C#CC=CN[CH]c1ccc(F)cc1 + vinyl radical ([CH]=C),80.7
C-C,C#CC=CN[CH]C=C + Fc1cc[c]cc1,80.3
C-H,C#CC=CN[C](C=C)c1ccc(F)cc1 + hydrogen atom ([H]),74.0
C-N,C#CC=C[NH] + C=C[CH]c1ccc(F)cc1,48.0

**CNNc1cccc(OCF)c1**

bond,radicals formed,bond dissociation enthalpy (kcal/mol)
C-F,[CH2]Oc1cccc(NNC)c1 + fluorine atom ([F]),115.5
C-H,CNNc1cc[c]c(OCF)c1 + hydrogen atom ([H]),114.6
C-H,CNNc1[c]c(OCF)ccc1 + hydrogen atom ([H]),114.4
C-H,CNNc1[c]ccc(OCF)c1 + hydrogen atom ([H]),114.1
C-H,CNNc1c[c]cc(OCF)c1 + hydrogen atom ([H]),112.7
C-H,CNNc1cccc(O[CH]F)c1 + hydrogen atom ([H]),100.2
C-O,CNNc1c[c]ccc1 + [O]CF,98.7
C-H,[CH2]NNc1cccc(OCF)c1 + hydrogen atom ([H]),95.5
C-N,CN[NH] + FCOc1c[c]ccc1,83.3
N-H,C[N]Nc1cccc(OCF)c1 + hydrogen atom ([H]),77.2
N-H,CN[N]c1cccc(OCF)c1 + hydrogen atom ([H]),75.0
C-O,CNNc1cccc([O])c1 + [CH2]F,73.2
C-N,methyl radical ([CH3]) + [NH]Nc1cccc(OCF)c1,63.5
N-N,C[NH] + [NH]c1cccc(OCF)c1,53.2

**CCCS(=O)(=O)NCBr**

bond,radicals formed,bond dissociation enthalpy (kcal/mol)
N-H,CCCS(=O)(=O)[N]CBr + hydrogen atom ([H]),105.1
C-H,[CH2]CCS(=O)(=O)NCBr + hydrogen atom ([H]),102.2
C-H,CC[CH]S(=O)(=O)NCBr + hydrogen atom ([H]),100.0
C-H,C[CH]CS(=O)(=O)NCBr + hydrogen atom ([H]),98.6
C-H,CCCS(=O)(=O)N[CH]Br + hydrogen atom ([H]),97.1
C-C,ethyl radical ([CH2]C) + [CH2]S(=O)(=O)NCBr,92.4
C-N,CCCS([NH])(=O)=O + [CH2]Br,89.5
C-C,methyl radical ([CH3]) + [CH2]CS(=O)(=O)NCBr,89.4
C-S,[CH2]CC + O=[S](=O)NCBr,76.8
N-S,CCC[S](=O)=O + [NH]CBr,75.5
C-Br,[CH2]NS(=O)(=O)CCC + bromine atom ([Br]),67.5